Proton affinities (calculated, isolated molecules, 298.15 K, ±2 kJ/mol):

C#CCSCS

| ion formed | atom | proton affinity (kJ/mol) |
| --- | --- | --- |
| C#CC[SH+]CS | S | 812.7 |
| C#CCSC[SH2+] | S | 799.5 |

C#CCSCc1ccc(F)cc1

| ion formed | atom | proton affinity (kJ/mol) |
| --- | --- | --- |
| C#CC[SH+]Cc1ccc(F)cc1 | S | 836.3 |

C=C(C)CSCC(C)C

| ion formed | atom | proton affinity (kJ/mol) |
| --- | --- | --- |
| C=C(C)C[SH+]CC(C)C | S | 862.3 |

C=C(C)CSCC(F)F

| ion formed | atom | proton affinity (kJ/mol) |
| --- | --- | --- |
| C=C(C)C[SH+]CC(F)F | S | 819.5 |

C=C(C)CSCCl

| ion formed | atom | proton affinity (kJ/mol) |
| --- | --- | --- |
| C=C(C)C[SH+]CCl | S | 803.8 |

C=CCCSCC

| ion formed | atom | proton affinity (kJ/mol) |
| --- | --- | --- |
| C=CCC[SH+]CC | S | 869.7 |

C=CCCSCC=C

| ion formed | atom | proton affinity (kJ/mol) |
| --- | --- | --- |
| C=CCC[SH+]CC=C | S | 858.6 |

C=CCCSCc1ccc(C(F)(F)F)cc1

| ion formed | atom | proton affinity (kJ/mol) |
| --- | --- | --- |
| C=CCC[SH+]Cc1ccc(C(F)(F)F)cc1 | S | 851.1 |